Calculated proton affinities (isolated molecules, 298.15 K, from a machine-learned potential, ±0.5 kcal/mol)

C=C(C)CC(O)(O)CF

| ion formed | atom | proton affinity (kcal/mol) |
| --- | --- | --- |
| C=C(C)CC(O)([OH2+])CF | O | 188.5 |

C=CC(O)(O)CCF

| ion formed | atom | proton affinity (kcal/mol) |
| --- | --- | --- |
| C=CC(O)([OH2+])CCF | O | 196.3 |

CC#CC(O)(O)CSC

| ion formed | atom | proton affinity (kcal/mol) |
| --- | --- | --- |
| CC#CC(O)(O)C[SH+]C | S | 206.4 |
| CC#CC(O)([OH2+])CSC | O | 198.2 |

CC(=O)C(C)(O)O

| ion formed | atom | proton affinity (kcal/mol) |
| --- | --- | --- |
| CC(=[OH+])C(C)(O)O | O | 196.4 |
| CC(=O)C(C)(O)[OH2+] | O | 192.2 |